# Calculated acidities (gas phase, 298.15 K, ±0.03 eV)

## CP(C)C(Oc1c(O)c(NN)nn1C#N)P(C)C

ion formed	atom	deprotonation enthalpy (eV)
CP(C)C(Oc1c([O-])c(NN)nn1C#N)P(C)C	O	14.327

## CP(C)C(S)P(CCO)c1ccnn1[Si](C)(C)CCN

ion formed	atom	deprotonation enthalpy (eV)
CP(C)C([S-])P(CCO)c1ccnn1[Si](C)(C)CCN	S	14.373
CP(C)C(S)P(CC[O-])c1ccnn1[Si](C)(C)CCN	O	15.595